Computed reaction enthalpies from bond strengths (isolated molecules, 298.15 K, bond dissociation enthalpies in kcal/mol, machine-learned potential, ±0.6 kcal/mol)

CC(C)(C)c1cc2ccc(C3CC3)cc2o1 + OO -> CC(C)(C)c1cc2ccc(O)cc2o1 + OC1CC1: ΔH -50.8 kcal/mol
  broken: C-C in CC(C)(C)c1cc2ccc(C3CC3)cc2o1 112.6, O-O in OO 50.1
  formed: C-O in CC(C)(C)c1cc2ccc(O)cc2o1 110.8, C-O in OC1CC1 102.7

CC(C)(C)c1cc2ccc(Cl)cc2o1 + O -> Oc1cc2ccc(Cl)cc2o1 + CC(C)C: ΔH 12.8 kcal/mol
  broken: C-C in CC(C)(C)c1cc2ccc(Cl)cc2o1 110.7, O-H in O 118.6
  formed: C-O in Oc1cc2ccc(Cl)cc2o1 119.7, C-H in CC(C)C 96.8